Enthalpies of homolysis (computed, gas phase, 298.15 K, ±1.8 kJ/mol):

CC(C)(C)C=NO:

{"bond": "C-C", "radicals_formed": "[CH3] (methyl radical) + C[C](C)C=NO", "enthalpy_of_homolysis_kj_per_mol": 303}
{"bond": "C-C", "radicals_formed": "C[C](C)C (tert-butyl radical) + [CH]=NO", "enthalpy_of_homolysis_kj_per_mol": 394}
{"bond": "N-O", "radicals_formed": "CC(C)(C)C=[N] + [OH] (hydroxyl radical)", "enthalpy_of_homolysis_kj_per_mol": 255}
{"bond": "C-H", "radicals_formed": "[CH2]C(C)(C)C=NO + [H] (hydrogen atom)", "enthalpy_of_homolysis_kj_per_mol": 429}
{"bond": "C-H", "radicals_formed": "CC(C)(C)[C]=NO + [H] (hydrogen atom)", "enthalpy_of_homolysis_kj_per_mol": 435}
{"bond": "O-H", "radicals_formed": "CC(C)(C)C=N[O] + [H] (hydrogen atom)", "enthalpy_of_homolysis_kj_per_mol": 352}

CC=NO:

{"bond": "C-C", "radicals_formed": "[CH3] (methyl radical) + [CH]=NO", "enthalpy_of_homolysis_kj_per_mol": 410}
{"bond": "N-O", "radicals_formed": "CC=[N] + [OH] (hydroxyl radical)", "enthalpy_of_homolysis_kj_per_mol": 258}
{"bond": "C-H", "radicals_formed": "[CH2]C=NO + [H] (hydrogen atom)", "enthalpy_of_homolysis_kj_per_mol": 367}
{"bond": "C-H", "radicals_formed": "C[C]=NO + [H] (hydrogen atom)", "enthalpy_of_homolysis_kj_per_mol": 436}
{"bond": "O-H", "radicals_formed": "CC=N[O] + [H] (hydrogen atom)", "enthalpy_of_homolysis_kj_per_mol": 354}

COC(=O)C=NO:

{"bond": "C-O", "radicals_formed": "[CH3] (methyl radical) + [O]C(=O)C=NO", "enthalpy_of_homolysis_kj_per_mol": 372}
{"bond": "C-O", "radicals_formed": "C[O] (methoxy radical) + O=[C]C=NO", "enthalpy_of_homolysis_kj_per_mol": 417}
{"bond": "C-C", "radicals_formed": "CO[C]=O + [CH]=NO", "enthalpy_of_homolysis_kj_per_mol": 403}
{"bond": "N-O", "radicals_formed": "COC(=O)C=[N] + [OH] (hydroxyl radical)", "enthalpy_of_homolysis_kj_per_mol": 264}
{"bond": "C-H", "radicals_formed": "[CH2]OC(=O)C=NO + [H] (hydrogen atom)", "enthalpy_of_homolysis_kj_per_mol": 416}
{"bond": "C-H", "radicals_formed": "COC(=O)[C]=NO + [H] (hydrogen atom)", "enthalpy_of_homolysis_kj_per_mol": 445}
{"bond": "O-H", "radicals_formed": "COC(=O)C=N[O] + [H] (hydrogen atom)", "enthalpy_of_homolysis_kj_per_mol": 343}

COCC=NO:

{"bond": "C-O", "radicals_formed": "[CH3] (methyl radical) + [O]CC=NO", "enthalpy_of_homolysis_kj_per_mol": 352}
{"bond": "C-O", "radicals_formed": "C[O] (methoxy radical) + [CH2]C=NO", "enthalpy_of_homolysis_kj_per_mol": 293}
{"bond": "C-C", "radicals_formed": "[CH2]OC + [CH]=NO", "enthalpy_of_homolysis_kj_per_mol": 388}
{"bond": "N-O", "radicals_formed": "COCC=[N] + [OH] (hydroxyl radical)", "enthalpy_of_homolysis_kj_per_mol": 260}
{"bond": "C-H", "radicals_formed": "[CH2]OCC=NO + [H] (hydrogen atom)", "enthalpy_of_homolysis_kj_per_mol": 405}
{"bond": "C-H", "radicals_formed": "CO[CH]C=NO + [H] (hydrogen atom)", "enthalpy_of_homolysis_kj_per_mol": 341}
{"bond": "C-H", "radicals_formed": "COC[C]=NO + [H] (hydrogen atom)", "enthalpy_of_homolysis_kj_per_mol": 442}
{"bond": "O-H", "radicals_formed": "COCC=N[O] + [H] (hydrogen atom)", "enthalpy_of_homolysis_kj_per_mol": 353}

CP(C)C=NO:

{"bond": "C-P", "radicals_formed": "[CH3] (methyl radical) + C[P]C=NO", "enthalpy_of_homolysis_kj_per_mol": 293}
{"bond": "C-P", "radicals_formed": "C[P]C + [CH]=NO", "enthalpy_of_homolysis_kj_per_mol": 329}
{"bond": "N-O", "radicals_formed": "CP(C)C=[N] + [OH] (hydroxyl radical)", "enthalpy_of_homolysis_kj_per_mol": 244}
{"bond": "C-H", "radicals_formed": "[CH2]P(C)C=NO + [H] (hydrogen atom)", "enthalpy_of_homolysis_kj_per_mol": 409}
{"bond": "C-H", "radicals_formed": "CP(C)[C]=NO + [H] (hydrogen atom)", "enthalpy_of_homolysis_kj_per_mol": 411}
{"bond": "O-H", "radicals_formed": "CP(C)C=N[O] + [H] (hydrogen atom)", "enthalpy_of_homolysis_kj_per_mol": 341}

N#CC=NO:

{"bond": "C-C", "radicals_formed": "[C]#N + [CH]=NO", "enthalpy_of_homolysis_kj_per_mol": 510}
{"bond": "N-O", "radicals_formed": "[N]=CC#N + [OH] (hydroxyl radical)", "enthalpy_of_homolysis_kj_per_mol": 275}
{"bond": "C-H", "radicals_formed": "N#C[C]=NO + [H] (hydrogen atom)", "enthalpy_of_homolysis_kj_per_mol": 436}
{"bond": "O-H", "radicals_formed": "N#CC=N[O] + [H] (hydrogen atom)", "enthalpy_of_homolysis_kj_per_mol": 355}

N#CCC=NO:

{"bond": "C-C", "radicals_formed": "[C]#N + [CH2]C=NO", "enthalpy_of_homolysis_kj_per_mol": 437}
{"bond": "C-C", "radicals_formed": "[CH2]C#N + [CH]=NO", "enthalpy_of_homolysis_kj_per_mol": 370}
{"bond": "N-O", "radicals_formed": "[N]=CCC#N + [OH] (hydroxyl radical)", "enthalpy_of_homolysis_kj_per_mol": 266}
{"bond": "C-H", "radicals_formed": "N#C[CH]C=NO + [H] (hydrogen atom)", "enthalpy_of_homolysis_kj_per_mol": 347}
{"bond": "C-H", "radicals_formed": "N#CC[C]=NO + [H] (hydrogen atom)", "enthalpy_of_homolysis_kj_per_mol": 448}
{"bond": "O-H", "radicals_formed": "N#CCC=N[O] + [H] (hydrogen atom)", "enthalpy_of_homolysis_kj_per_mol": 359}

NCC=NO:

{"bond": "C-N", "radicals_formed": "[NH2] (amino radical) + [CH2]C=NO", "enthalpy_of_homolysis_kj_per_mol": 297}
{"bond": "C-C", "radicals_formed": "[CH2]N + [CH]=NO", "enthalpy_of_homolysis_kj_per_mol": 374}
{"bond": "N-O", "radicals_formed": "[N]=CCN + [OH] (hydroxyl radical)", "enthalpy_of_homolysis_kj_per_mol": 256}
{"bond": "N-H", "radicals_formed": "[NH]CC=NO + [H] (hydrogen atom)", "enthalpy_of_homolysis_kj_per_mol": 419}
{"bond": "C-H", "radicals_formed": "N[CH]C=NO + [H] (hydrogen atom)", "enthalpy_of_homolysis_kj_per_mol": 327}
{"bond": "C-H", "radicals_formed": "NC[C]=NO + [H] (hydrogen atom)", "enthalpy_of_homolysis_kj_per_mol": 434}
{"bond": "O-H", "radicals_formed": "NCC=N[O] + [H] (hydrogen atom)", "enthalpy_of_homolysis_kj_per_mol": 350}